Conformers (calculated, gas phase, atoms numbered as in the SMILES, hydrogens last, ±0.4 kJ/mol):

**O[C@@H]1CC[C@@H]2OCNC[C@H]12**

conformer: shape, relative energy (kJ/mol)
1: H11-O1-C2-C3 -63°; C4 on C5 axial; C2 on C10 equatorial, 0.00
2: H11-O1-C2-C3 -170°; C4 on C5 axial; C2 on C10 equatorial, 0.02
3: H11-O1-C2-C3 51°, 8.33
4: H11-O1-C2-C3 71°; hydrogen bond O1-H···O6 2.13 Å, 10.55
5: H11-O1-C2-C3 -65°, 12.64

**O[C@@H]1CC[C@H]2OCNC[C@@H]12**

1: H11-O1-C2-C3 -62°, 0.00
2: H11-O1-C2-C3 174°, 2.40
3: H11-O1-C2-C3 -69°, 4.24
4: H11-O1-C2-C3 58°, 6.34
5: H11-O1-C2-C3 -62°, 7.20